**Enthalpies of homolysis (computed, isolated molecules, 298.15 K, some bonds left out, from a machine-learned potential, ±0.5 kcal/mol)**

**O=C(O)CC1CO1 (carboxymethyloxirane)**

| bond | radicals formed | enthalpy of homolysis (kcal/mol) |
| --- | --- | --- |
| C-O | O=[C]CC1CO1 + [OH] (hydroxyl radical) | 109.6 |
| C-C | O=[C]O + [CH2]C1CO1 | 89.8 |
| C-C | [CH2]C(=O)O + [CH]1CO1 | 91.7 |
| O-H | [O]C(=O)CC1CO1 + [H] (hydrogen atom) | 110.4 |
| C-H | O=C(O)[CH]C1CO1 + [H] (hydrogen atom) | 92.7 |
| C-H | O=C(O)C[C]1CO1 + [H] (hydrogen atom) | 103.7 |
| C-H | O=C(O)CC1[CH]O1 + [H] (hydrogen atom) | 103.8 |

**CC(=O)Nc1cnnnc1**

| bond | radicals formed | enthalpy of homolysis (kcal/mol) |
| --- | --- | --- |
| C-C | [CH3] (methyl radical) + O=[C]Nc1cnnnc1 | 89.9 |
| C-N | C[C]=O (acetyl radical) + [NH]c1cnnnc1 | 86.5 |
| C-N | CC([NH])=O + [c]1cnnnc1 | 108.8 |
| C-H | [CH2]C(=O)Nc1cnnnc1 + [H] (hydrogen atom) | 98.1 |
| N-H | CC(=O)[N]c1cnnnc1 + [H] (hydrogen atom) | 101.6 |
| C-H | CC(=O)Nc1[c]nnnc1 + [H] (hydrogen atom) | 105.1 |

**COCNS(=O)(=O)CBr**

| bond | radicals formed | enthalpy of homolysis (kcal/mol) |
| --- | --- | --- |
| C-O | [CH3] (methyl radical) + [O]CNS(=O)(=O)CBr | 84.5 |
| C-O | C[O] (methoxy radical) + [CH2]NS(=O)(=O)CBr | 85.4 |
| C-N | [CH2]OC + [NH]S(=O)(=O)CBr | 91.9 |
| N-S | COC[NH] + O=[S](=O)CBr | 78.4 |
| C-S | COCN[S](=O)=O + [CH2]Br | 70.9 |
| C-Br | [CH2]S(=O)(=O)NCOC + [Br] (bromine atom) | 69.2 |
| C-H | [CH2]OCNS(=O)(=O)CBr + [H] (hydrogen atom) | 97.3 |
| C-H | CO[CH]NS(=O)(=O)CBr + [H] (hydrogen atom) | 95.8 |
| N-H | COC[N]S(=O)(=O)CBr + [H] (hydrogen atom) | 104.8 |
| C-H | COCNS(=O)(=O)[CH]Br + [H] (hydrogen atom) | 99.6 |

**COc1ccc(C(O)C=CO)cc1**

| bond | radicals formed | enthalpy of homolysis (kcal/mol) |
| --- | --- | --- |
| C-O | [CH3] (methyl radical) + [O]c1ccc(C(O)C=CO)cc1 | 65.3 |
| C-O | C[O] (methoxy radical) + OC=CC(O)c1cc[c]cc1 | 102.2 |
| C-C | COc1cc[c]cc1 + O[CH]C=CO | 86.2 |
| C-O | COc1ccc([CH]C=CO)cc1 + [OH] (hydroxyl radical) | 77.9 |
| C-C | COc1ccc([CH]O)cc1 + [CH]=CO | 90.4 |
| C-O | [CH]=CC(O)c1ccc(OC)cc1 + [OH] (hydroxyl radical) | 112.7 |
| C-H | [CH2]Oc1ccc(C(O)C=CO)cc1 + [H] (hydrogen atom) | 97.8 |
| C-H | COc1[c]cc(C(O)C=CO)cc1 + [H] (hydrogen atom) | 112.7 |
| C-H | COc1c[c]c(C(O)C=CO)cc1 + [H] (hydrogen atom) | 112.5 |
| C-H | COc1ccc([C](O)C=CO)cc1 + [H] (hydrogen atom) | 75.2 |
| O-H | COc1ccc(C([O])C=CO)cc1 + [H] (hydrogen atom) | 105.4 |
| C-H | COc1ccc(C(O)[C]=CO)cc1 + [H] (hydrogen atom) | 113.4 |
| C-H | COc1ccc(C(O)C=[C]O)cc1 + [H] (hydrogen atom) | 110.7 |
| O-H | COc1ccc(C(O)C=C[O])cc1 + [H] (hydrogen atom) | 85.6 |

**CCc1cc2cccc([N+](=O)[O-])c2[nH]1**

| bond | radicals formed | enthalpy of homolysis (kcal/mol) |
| --- | --- | --- |
| C-C | [CH3] (methyl radical) + [CH2]c1cc2cccc([N+](=O)[O-])c2[nH]1 | 75.3 |
| C-C | [CH2]C (ethyl radical) + O=[N+]([O-])c1cccc2c[c][nH]c12 | 111.4 |
| C-H | [CH2]Cc1cc2cccc([N+](=O)[O-])c2[nH]1 + [H] (hydrogen atom) | 101.8 |
| C-H | C[CH]c1cc2cccc([N+](=O)[O-])c2[nH]1 + [H] (hydrogen atom) | 84.9 |
| C-H | CCc1[c]c2cccc([N+](=O)[O-])c2[nH]1 + [H] (hydrogen atom) | 120.2 |
| C-H | CCc1cc2[c]ccc([N+](=O)[O-])c2[nH]1 + [H] (hydrogen atom) | 113.4 |
| C-H | CCc1cc2c[c]cc([N+](=O)[O-])c2[nH]1 + [H] (hydrogen atom) | 113.8 |
| C-H | CCc1cc2cc[c]c([N+](=O)[O-])c2[nH]1 + [H] (hydrogen atom) | 115.7 |
| N-H | CCC1=Cc2cccc([N+](=O)[O-])c2[N]1 + [H] (hydrogen atom) | 101.1 |
| C-N | CCc1cc2ccc[c]c2[nH]1 + O=[N+][O-] | 78.5 |

**CS(=O)(=O)c1onnc1Cl**

| bond | radicals formed | enthalpy of homolysis (kcal/mol) |
| --- | --- | --- |
| C-S | [CH3] (methyl radical) + O=[S](=O)c1onnc1Cl | 75.1 |
| C-Cl | CS(=O)(=O)c1[c]nno1 + [Cl] (chlorine atom) | 100.5 |
| C-H | [CH2]S(=O)(=O)c1onnc1Cl + [H] (hydrogen atom) | 104.7 |

**O=C(CS)NCO**

| bond | radicals formed | enthalpy of homolysis (kcal/mol) |
| --- | --- | --- |
| C-C | O=[C]NCO + [CH2]S | 83.0 |
| C-S | [CH2]C(=O)NCO + [SH] (sulfanyl radical) | 71.2 |
| C-N | O=[C]CS + [NH]CO | 98.9 |
| C-N | [NH]C(=O)CS + [CH2]O | 99.5 |
| C-O | [CH2]NC(=O)CS + [OH] (hydroxyl radical) | 92.5 |
| C-H | O=C([CH]S)NCO + [H] (hydrogen atom) | 85.5 |
| S-H | O=C(C[S])NCO + [H] (hydrogen atom) | 87.1 |
| N-H | O=C(CS)[N]CO + [H] (hydrogen atom) | 109.7 |
| C-H | O=C(CS)N[CH]O + [H] (hydrogen atom) | 92.5 |
| O-H | [O]CNC(=O)CS + [H] (hydrogen atom) | 107.7 |

**CC(=O)CNS(=O)(=O)c1cccc(N(C)C)c1**

| bond | radicals formed | enthalpy of homolysis (kcal/mol) |
| --- | --- | --- |
| C-C | [CH3] (methyl radical) + CN(C)c1cccc(S(=O)(=O)NC[C]=O)c1 | 86.5 |
| C-C | C[C]=O (acetyl radical) + [CH2]NS(=O)(=O)c1cccc(N(C)C)c1 | 80.0 |
| C-N | [CH2]C(C)=O + CN(C)c1cccc(S([NH])(=O)=O)c1 | 84.8 |
| N-S | CC(=O)C[NH] + CN(C)c1cccc([S](=O)=O)c1 | 74.7 |
| C-S | CC(=O)CN[S](=O)=O + CN(C)c1c[c]ccc1 | 86.6 |
| C-N | CC(=O)CNS(=O)(=O)c1c[c]ccc1 + C[N]C | 96.0 |
| C-N | C[N]c1cccc(S(=O)(=O)NCC(C)=O)c1 + [CH3] (methyl radical) | 70.9 |
| C-H | [CH2]C(=O)CNS(=O)(=O)c1cccc(N(C)C)c1 + [H] (hydrogen atom) | 96.6 |
| C-H | CC(=O)[CH]NS(=O)(=O)c1cccc(N(C)C)c1 + [H] (hydrogen atom) | 82.6 |
| N-H | CC(=O)C[N]S(=O)(=O)c1cccc(N(C)C)c1 + [H] (hydrogen atom) | 105.2 |
| C-H | CC(=O)CNS(=O)(=O)c1[c]ccc(N(C)C)c1 + [H] (hydrogen atom) | 115.8 |
| C-H | CC(=O)CNS(=O)(=O)c1c[c]cc(N(C)C)c1 + [H] (hydrogen atom) | 112.7 |
| C-H | CC(=O)CNS(=O)(=O)c1cc[c]c(N(C)C)c1 + [H] (hydrogen atom) | 111.3 |
| C-H | [CH2]N(C)c1cccc(S(=O)(=O)NCC(C)=O)c1 + [H] (hydrogen atom) | 89.9 |
| C-H | CC(=O)CNS(=O)(=O)c1[c]c(N(C)C)ccc1 + [H] (hydrogen atom) | 112.0 |